Conformers of C#C/C=C\OCSC, calculated (isolated molecules, atoms numbered as in the SMILES, hydrogens last, machine-learned potential, ±0.1 kcal/mol)

conformer: shape | relative energy (kcal/mol)
- 1: C3-C4-O5-C6 171°; C4-O5-C6-S7 -68°; O5-C6-S7-C8 -62° | 0.00
- 2: C3-C4-O5-C6 -5°; C4-O5-C6-S7 -176°; O5-C6-S7-C8 69° | 2.07
- 3: C3-C4-O5-C6 168°; C4-O5-C6-S7 179°; O5-C6-S7-C8 66° | 2.36
- 4: C3-C4-O5-C6 166°; C4-O5-C6-S7 172°; O5-C6-S7-C8 66° | 2.39
- 5: C3-C4-O5-C6 -6°; C4-O5-C6-S7 -105°; O5-C6-S7-C8 70° | 2.94

16
C#C/C=C\OCSC conformer 1, 0.00 kcal/mol
C 0.160 -2.583 -2.335
C 0.239 -2.393 -1.144
C 0.319 -2.195 0.260
C 0.609 -1.016 0.827
O 0.891 0.079 0.087
C 0.971 1.291 0.817
S -0.602 1.847 1.483
C -1.476 2.072 -0.076
H 0.095 -2.744 -3.381
H 0.137 -3.035 0.913
H 0.638 -0.896 1.902
H 1.363 2.021 0.115
H 1.650 1.193 1.665
H -1.025 2.873 -0.657
H -1.471 1.146 -0.645
H -2.500 2.339 0.169

16
C#C/C=C\OCSC conformer 2, 2.07 kcal/mol
C 0.021 -2.088 2.436
C 0.796 -1.668 1.609
C 1.782 -1.256 0.669
C 1.794 -0.194 -0.157
O 0.891 0.780 -0.368
C -0.367 0.684 0.303
S -1.429 2.009 -0.229
C -1.720 1.465 -1.922
H -0.674 -2.438 3.157
H 2.666 -1.876 0.614
H 2.658 -0.038 -0.787
H -0.234 0.785 1.378
H -0.819 -0.282 0.083
H -0.785 1.434 -2.475
H -2.198 0.488 -1.933
H -2.384 2.193 -2.380

16
C#C/C=C\OCSC conformer 3, 2.36 kcal/mol
C 0.958 -2.043 2.561
C 1.127 -0.883 2.271
C 1.330 0.487 1.957
C 1.043 1.026 0.765
O 0.560 0.288 -0.258
C 0.069 1.063 -1.349
S -0.513 -0.008 -2.645
C -1.906 -0.747 -1.773
H 0.813 -3.065 2.809
H 1.744 1.135 2.715
H 1.207 2.079 0.570
H 0.867 1.674 -1.775
H -0.741 1.707 -0.999
H -1.557 -1.276 -0.892
H -2.633 0.013 -1.497
H -2.369 -1.451 -2.460

16
C#C/C=C\OCSC conformer 4, 2.39 kcal/mol
C 2.230 2.508 -0.370
C 1.121 2.421 0.101
C -0.176 2.338 0.672
C -0.971 1.267 0.544
O -0.610 0.192 -0.188
C -1.406 -0.966 0.041
S -0.988 -2.236 -1.132
C 0.699 -2.558 -0.589
H 3.203 2.582 -0.788
H -0.549 3.180 1.236
H -1.953 1.235 1.002
H -1.243 -1.322 1.060
H -2.464 -0.738 -0.103
H 1.100 -3.325 -1.246
H 1.298 -1.656 -0.677
H 0.710 -2.923 0.436